Electron affinities of radicals, computed (isolated molecules, 298.15 K, from a machine-learned potential, ±0.5 kcal/mol)

radical: anion; electron affinity (kcal/mol)
C1CC2CCC2C[N]1: C1CC2CCC2C[N-]1; 18.8
C1CC2CCC2CC[N]1: C1CC2CCC2CC[N-]1; 19.0
C1CC2CCC2[N]CO1: C1CC2CCC2[N-]CO1; 29.0